**Computed reaction thermochemistry (gas phase, 298.15 K, machine-learned potential, ±2 kJ/mol)**

reaction: ΔH (kJ/mol); Gibbs energy of reaction (kJ/mol)
C#CCOC=C + BrBr = C#CCOC(Br)CBr: -115; -69
CC(=O)Nc1ccc(Cc2ccccc2)nn1 + C = CC(=O)Nc1ccc(C)nn1 + Cc1ccccc1: 12; -5
ONCN(O)C1CC1 + [H][H] = CC(C)N(O)CNO: -151; -119